## Electron affinities of radicals, computed (isolated molecules, 298.15 K, ±0.02 eV)

radical	anion	electron affinity (eV)
FC(F)C1C=C[N]C=C1	FC(F)C1C=C[N-]C=C1	1.836
FC1C=C[N]C=C1	FC1C=C[N-]C=C1	2.354
FCC1C=C[N]C=C1	FCC1C=C[N-]C=C1	1.641